## Conformers, calculated (isolated molecules, atoms numbered as in the SMILES, hydrogens last, from a machine-learned potential, ±0.4 kJ/mol)

### COC(=O)[C@H](C=O)/C=C/CCO

| conformer | shape | energy above the lowest (kJ/mol) |
| --- | --- | --- |
| 1 | C1-O2-C3-O4 -4°; O2-C3-C5-C6 -78°; C3-C5-C6-O7 -8°; C3-C5-C8-C9 84°; C8-C9-C10-C11 99°; hydrogen bond O12-H···O4 2.17 Å | 0.00 |
| 2 | C1-O2-C3-O4 0°; O2-C3-C5-C6 -64°; C3-C5-C6-O7 -137°; C3-C5-C8-C9 -144°; C8-C9-C10-C11 97°; hydrogen bond O12-H···O7 2.30 Å | 1.24 |
| 3 | C1-O2-C3-O4 2°; O2-C3-C5-C6 -153°; C3-C5-C6-O7 -125°; C3-C5-C8-C9 39°; C8-C9-C10-C11 -95°; hydrogen bond O12-H···O7 2.23 Å | 4.24 |
| 4 | C1-O2-C3-O4 -3°; O2-C3-C5-C6 -83°; C3-C5-C6-O7 -3°; C3-C5-C8-C9 -135°; C8-C9-C10-C11 -118° | 7.26 |
| 5 | C1-O2-C3-O4 -3°; O2-C3-C5-C6 -85°; C3-C5-C6-O7 -1°; C3-C5-C8-C9 -136°; C8-C9-C10-C11 123° | 9.74 |

### COC(=O)[C@H](C=O)/C=C/Cc1ccccc1

| conformer | shape | energy above the lowest (kJ/mol) |
| --- | --- | --- |
| 1 | C1-O2-C3-O4 -3°; O2-C3-C5-C6 -83°; C3-C5-C6-O7 -3°; C3-C5-C8-C9 -135°; C8-C9-C10-C11 -118° | 0.00 |
| 2 | C1-O2-C3-O4 -4°; O2-C3-C5-C6 -83°; C3-C5-C6-O7 -2°; C3-C5-C8-C9 -133°; C8-C9-C10-C11 4° | 0.79 |
| 3 | C1-O2-C3-O4 1°; O2-C3-C5-C6 -143°; C3-C5-C6-O7 137°; C3-C5-C8-C9 23°; C8-C9-C10-C11 -1° | 1.04 |
| 4 | C1-O2-C3-O4 1°; O2-C3-C5-C6 -124°; C3-C5-C6-O7 131°; C3-C5-C8-C9 -129°; C8-C9-C10-C11 -117° | 1.08 |
| 5 | C1-O2-C3-O4 -1°; O2-C3-C5-C6 -70°; C3-C5-C6-O7 -128°; C3-C5-C8-C9 -130°; C8-C9-C10-C11 113° | 2.11 |

### COC(=O)[C@H](C=O)/C=C\Cc1ccccc1

| conformer | shape | energy above the lowest (kJ/mol) |
| --- | --- | --- |
| 1 | C1-O2-C3-O4 1°; O2-C3-C5-C6 -78°; C3-C5-C6-O7 -126°; C3-C5-C8-C9 -101°; C8-C9-C10-C11 54° | 0.00 |
| 2 | C1-O2-C3-O4 1°; O2-C3-C5-C6 -59°; C3-C5-C6-O7 -132°; C3-C5-C8-C9 -58°; C8-C9-C10-C11 -38° | 0.32 |
| 3 | C1-O2-C3-O4 3°; O2-C3-C5-C6 71°; C3-C5-C6-O7 6°; C3-C5-C8-C9 -110°; C8-C9-C10-C11 105° | 1.20 |
| 4 | C1-O2-C3-O4 2°; O2-C3-C5-C6 -147°; C3-C5-C6-O7 -149°; C3-C5-C8-C9 -120°; C8-C9-C10-C11 -109° | 1.44 |
| 5 | C1-O2-C3-O4 3°; O2-C3-C5-C6 -154°; C3-C5-C6-O7 -134°; C3-C5-C8-C9 -109°; C8-C9-C10-C11 122° | 1.70 |

### COC(=O)[C@H](C=O)/C=C/Oc1ccccc1

| conformer | shape | energy above the lowest (kJ/mol) |
| --- | --- | --- |
| 1 | C1-O2-C3-O4 1°; O2-C3-C5-C6 -129°; C3-C5-C6-O7 131°; C3-C5-C8-C9 -127°; C8-C9-O10-C11 153° | 0.00 |
| 2 | C1-O2-C3-O4 -4°; O2-C3-C5-C6 -86°; C3-C5-C6-O7 -3°; C3-C5-C8-C9 65°; C8-C9-O10-C11 147° | 0.58 |
| 3 | C1-O2-C3-O4 1°; O2-C3-C5-C6 -129°; C3-C5-C6-O7 129°; C3-C5-C8-C9 -127°; C8-C9-O10-C11 1° | 1.06 |
| 4 | C1-O2-C3-O4 2°; O2-C3-C5-C6 -149°; C3-C5-C6-O7 -136°; C3-C5-C8-C9 -113°; C8-C9-O10-C11 4° | 4.01 |

### COC(=O)[C@H](C=O)/C=C\Oc1ccccc1

| conformer | shape | energy above the lowest (kJ/mol) |
| --- | --- | --- |
| 1 | C1-O2-C3-O4 -4°; O2-C3-C5-C6 -82°; C3-C5-C6-O7 -1°; C3-C5-C8-C9 -151°; C8-C9-O10-C11 152° | 0.00 |
| 2 | C1-O2-C3-O4 3°; O2-C3-C5-C6 171°; C3-C5-C6-O7 128°; C3-C5-C8-C9 37°; C8-C9-O10-C11 -135° | 0.87 |
| 3 | C1-O2-C3-O4 0°; O2-C3-C5-C6 -64°; C3-C5-C6-O7 -125°; C3-C5-C8-C9 -110°; C8-C9-O10-C11 -151° | 5.56 |

### COC(=O)[C@H](C=O)/C=C/[Si](C)(C)C

| conformer | shape | energy above the lowest (kJ/mol) |
| --- | --- | --- |
| 1 | C1-O2-C3-O4 -3°; O2-C3-C5-C6 -82°; C3-C5-C6-O7 -6°; C3-C5-C8-C9 -144°; C8-C9-Si10-C11 121° | 0.00 |
| 2 | C1-O2-C3-O4 0°; O2-C3-C5-C6 -122°; C3-C5-C6-O7 129°; C3-C5-C8-C9 -130°; C8-C9-Si10-C11 -117° | 0.41 |
| 3 | C1-O2-C3-O4 0°; O2-C3-C5-C6 -118°; C3-C5-C6-O7 127°; C3-C5-C8-C9 -134°; C8-C9-Si10-C11 -1° | 0.43 |
| 4 | C1-O2-C3-O4 1°; O2-C3-C5-C6 -141°; C3-C5-C6-O7 137°; C3-C5-C8-C9 28°; C8-C9-Si10-C11 -118° | 0.62 |
| 5 | C1-O2-C3-O4 -1°; O2-C3-C5-C6 -69°; C3-C5-C6-O7 -124°; C3-C5-C8-C9 -121°; C8-C9-Si10-C11 -1° | 3.97 |